**Calculated bond dissociation enthalpy by substituent (isolated molecules, 298.15 K, ±0.5 kcal/mol)**

substituent     molecule              product                       bond dissociation enthalpy (kcal/mol)
trimethylsilyl  C#CCC(O)[Si](C)(C)C   C#C[CH2] + C[Si](C)(C)[CH]O   71.2
4-chlorophenyl  C#CCC(O)c1ccc(Cl)cc1  C#C[CH2] + O[CH]c1ccc(Cl)cc1  64.7
propargyl       C#CCC(O)CC#C          C#C[CH2] + C#CC[CH]O          77.3
mercapto        C#CCC(O)S             C#C[CH2] + O[CH]S             73.1
acetamido       C#CCC(O)NC(C)=O       C#C[CH2] + CC(=O)N[CH]O       74.4